# Proton affinities (computed, isolated molecules, 298.15 K, ±0.5 kcal/mol)

## COc1cc(C(C)=O)n[nH]1

ion formed	atom	proton affinity (kcal/mol)
COc1cc(C(C)=O)[nH+][nH]1	N	216.9
COc1cc(C(C)=[OH+])n[nH]1	O	211.4
C[OH+]c1cc(C(C)=O)n[nH]1	O	169.6

## CC(=O)CS(=O)(=O)O

ion formed	atom	proton affinity (kcal/mol)
CC(=[OH+])CS(=O)(=O)O	O	182.0

## CC(=O)C(Br)CO

ion formed	atom	proton affinity (kcal/mol)
CC(=[OH+])C(Br)CO	O	200.1

## CSc1ccc(Cl)cn1

ion formed	atom	proton affinity (kcal/mol)
CSc1ccc(Cl)c[nH+]1	N	218.6
C[SH+]c1ccc(Cl)cn1	S	196.3

## C#Cc1cccc(C(=O)OC[N+](=O)[O-])c1

ion formed	atom	proton affinity (kcal/mol)
C#Cc1cccc(C(=[OH+])OC[N+](=O)[O-])c1	O	192.2

## CSc1ncc(C#N)cn1

ion formed	atom	proton affinity (kcal/mol)
CSc1ncc(C#N)c[nH+]1	N	206.3
CSc1ncc(C#[NH+])cn1	N	190.9
C[SH+]c1ncc(C#N)cn1	S	185.4

## CC(=O)Oc1ccc(Cl)s1

ion formed	atom	proton affinity (kcal/mol)
CC(=[OH+])Oc1ccc(Cl)s1	O	192.1

## CC(C)(C)COC(=S)CC#N

ion formed	atom	proton affinity (kcal/mol)
CC(C)(C)COC(=[SH+])CC#N	S	198.4
CC(C)(C)COC(=S)CC#[NH+]	N	191.3
CC(C)(C)C[OH+]C(=S)CC#N	O	175.8

## CC(=O)Nc1ncno1

ion formed	atom	proton affinity (kcal/mol)
CC(=O)Nc1[nH+]cno1	N	211.7
CC(=[OH+])Nc1ncno1	O	204.2